# Conformers, computed (gas phase, atoms numbered as in the SMILES, hydrogens last, ±0.4 kJ/mol)

## CN([C@H](Cl)/C=N\O)[C@@H]1N[C@H](C(=O)O)[C@@H](CN)S1

conformer	shape	ΔE (kJ/mol)
1	C1-N2-C3-Cl4 64°; N2-C3-C5-N6 -88°; C5-N6-O7-H23 -178°; C1-N2-C8-N9 -71°; N9-C10-C11-O12 -30°	0.00
2	C1-N2-C3-Cl4 64°; N2-C3-C5-N6 -89°; C5-N6-O7-H23 -177°; C1-N2-C8-N9 -71°; N9-C10-C11-O12 149°	0.78
3	C1-N2-C3-Cl4 68°; N2-C3-C5-N6 -96°; C5-N6-O7-H23 -178°; C1-N2-C8-N9 64°; N9-C10-C11-O12 20°	2.53
4	C1-N2-C3-Cl4 60°; N2-C3-C5-N6 -86°; C5-N6-O7-H23 -177°; C1-N2-C8-N9 170°; N9-C10-C11-O12 -44°	3.60
5	C1-N2-C3-Cl4 -67°; N2-C3-C5-N6 -86°; C5-N6-O7-H23 -178°; C1-N2-C8-N9 54°; N9-C10-C11-O12 -43°	6.77

## CN([C@H](Cl)/C=N\O)[C@@H]1N[C@@H](C(=O)O)[C@H](CN)S1

conformer	shape	ΔE (kJ/mol)
1	C1-N2-C3-Cl4 -72°; N2-C3-C5-N6 -89°; C5-N6-O7-H23 -178°; C1-N2-C8-N9 48°; N9-C10-C11-O12 -1°	0.00
2	C1-N2-C3-Cl4 -70°; N2-C3-C5-N6 -87°; C5-N6-O7-H23 -178°; C1-N2-C8-N9 55°; N9-C10-C11-O12 -162°; hydrogen bond O13-H···N9 1.98 Å	5.96
3	C1-N2-C3-Cl4 -155°; N2-C3-C5-N6 -103°; C5-N6-O7-H23 -178°; C1-N2-C8-N9 65°; N9-C10-C11-O12 -6°	6.18
4	C1-N2-C3-Cl4 48°; N2-C3-C5-N6 -149°; C5-N6-O7-H23 179°; C1-N2-C8-N9 -98°; N9-C10-C11-O12 5°; hydrogen bond O13-H···N16 1.83 Å	6.63
5	C1-N2-C3-Cl4 -75°; N2-C3-C5-N6 -56°; C5-N6-O7-H23 22°; C1-N2-C8-N9 -80°; N9-C10-C11-O12 9°; hydrogen bond O7-H···N2 1.92 Å; hydrogen bond N9-H···N16 2.23 Å	8.54

## CN(CP(C)C)C(=O)CCc1ccccc1

conformer	shape	ΔE (kJ/mol)
1	C1-N2-C3-P4 -83°; N2-C3-P4-C5 -78°; C1-N2-C7-O8 -173°; N2-C7-C9-C10 -103°; C7-C9-C10-C11 63°	0.00
2	C1-N2-C3-P4 69°; N2-C3-P4-C5 71°; C1-N2-C7-O8 179°; N2-C7-C9-C10 -154°; C7-C9-C10-C11 67°	0.68
3	C1-N2-C3-P4 -82°; N2-C3-P4-C5 -74°; C1-N2-C7-O8 -173°; N2-C7-C9-C10 159°; C7-C9-C10-C11 -73°	1.83
4	C1-N2-C3-P4 -75°; N2-C3-P4-C5 -180°; C1-N2-C7-O8 2°; N2-C7-C9-C10 -146°; C7-C9-C10-C11 75°	2.26
5	C1-N2-C3-P4 78°; N2-C3-P4-C5 79°; C1-N2-C7-O8 -3°; N2-C7-C9-C10 -107°; C7-C9-C10-C11 65°	2.44

## NCC(=O)/C=C/CCc1ccccc1

conformer	shape	ΔE (kJ/mol)
1	H15-N1-C2-C3 54°; N1-C2-C3-O4 -1°; C2-C3-C5-C6 -180°; C5-C6-C7-C8 -114°; C6-C7-C8-C9 65°	0.00
2	H15-N1-C2-C3 -57°; N1-C2-C3-O4 -2°; C2-C3-C5-C6 1°; C5-C6-C7-C8 113°; C6-C7-C8-C9 -63°	1.41
3	H15-N1-C2-C3 58°; N1-C2-C3-O4 0°; C2-C3-C5-C6 179°; C5-C6-C7-C8 -119°; C6-C7-C8-C9 -178°	2.02
4	H15-N1-C2-C3 -60°; N1-C2-C3-O4 -2°; C2-C3-C5-C6 -178°; C5-C6-C7-C8 116°; C6-C7-C8-C9 61°	2.33
5	H15-N1-C2-C3 -57°; N1-C2-C3-O4 1°; C2-C3-C5-C6 0°; C5-C6-C7-C8 0°; C6-C7-C8-C9 180°	2.65

## O=C[SiH2]C[C@H]1CO1

conformer	shape	ΔE (kJ/mol)
1	O1-C2-Si3-C4 45°; C2-Si3-C4-C5 61°; Si3-C4-C5-C6 -78°	0.00
2	O1-C2-Si3-C4 -12°; C2-Si3-C4-C5 -71°; Si3-C4-C5-C6 91°	4.05
3	O1-C2-Si3-C4 -7°; C2-Si3-C4-C5 -62°; Si3-C4-C5-C6 -136°	4.58
4	O1-C2-Si3-C4 0°; C2-Si3-C4-C5 61°; Si3-C4-C5-C6 89°	5.00

## CO[C@H](Br)c1ccncn1

conformer	shape	ΔE (kJ/mol)
1	C1-O2-C3-Br4 -71°; O2-C3-C5-C6 32°	0.00
2	C1-O2-C3-Br4 -70°; O2-C3-C5-C6 -144°	13.73
3	C1-O2-C3-Br4 -164°; O2-C3-C5-C6 37°	17.69
4	C1-O2-C3-Br4 -168°; O2-C3-C5-C6 -160°	28.96